# Calculated reaction enthalpies from bond strengths (gas phase, 298.15 K, bond dissociation enthalpies in kJ/mol, from a machine-learned potential, ±2 kJ/mol)

CC(=O)CC(=O)C1CO1 + Br (hydrogen bromide) → O=C(CBr)C1CO1 + CC=O (acetaldehyde): ΔH 59.2 kJ/mol
  broken: C-C in CC(=O)CC(=O)C1CO1 322.6, Br-H in Br (hydrogen bromide) 364.7
  formed: C-Br in O=C(CBr)C1CO1 255.2, C-H in CC=O (acetaldehyde) 372.9

O=C(CO)CC1CCC1 + Cl (hydrogen chloride) → O=C(CO)CCl + C1CCC1 (cyclobutane): ΔH 53.8 kJ/mol
  broken: C-C in O=C(CO)CC1CCC1 355.6, Cl-H in Cl (hydrogen chloride) 431.1
  formed: C-Cl in O=C(CO)CCl 315.3, C-H in C1CCC1 (cyclobutane) 417.6

CCC=[N+]=[N-] + BrBr (bromine) → Br (hydrogen bromide) + [N-]=[N+]=CCCBr: ΔH -46.0 kJ/mol
  broken: H-C in CCC=[N+]=[N-] 425.4, Br-Br in BrBr (bromine) 192.5
  formed: H-Br in Br (hydrogen bromide) 364.7, C-Br in [N-]=[N+]=CCCBr 299.2

N#Cc1ccc(F)cn1 + N (ammonia) → N#Cc1ccc(N)cn1 + F (hydrogen fluoride): ΔH -42.2 kJ/mol
  broken: C-F in N#Cc1ccc(F)cn1 525.4, N-H in N (ammonia) 448.6
  formed: C-N in N#Cc1ccc(N)cn1 445.9, F-H in F (hydrogen fluoride) 570.3

O=C(CCCl)NO + N (ammonia) → NCl + CCC(=O)NO: ΔH 122.1 kJ/mol
  broken: Cl-C in O=C(CCCl)NO 355.5, N-H in N (ammonia) 448.6
  formed: Cl-N in NCl 256.4, C-H in CCC(=O)NO 425.6